# Reaction thermochemistry (computed, gas phase, 298.15 K, machine-learned potential, ±3 kJ/mol)

reaction	reaction enthalpy (kJ/mol)
C#CC(=CCC)C1CC1 + C=CC=C = C#CC1(C2CC2)CC=CCC1CC	-152
C#CC(=CCC)C1CC1 + [H][H] = C=CC(=CCC)C1CC1	-169
C#CC(=COC(C)=O)C1CC1 + [H][H] = C#CC(COC(C)=O)C1CC1	-104
C#CC(=COC(C)=O)C1CC1 + C=CC=C = C#CC1(C2CC2)CC=CCC1OC(C)=O	-161
C#CC=C(C#CC)C1CC1 + [H][H] = C#CC=C(C#CC)C(C)C	-163
C#CC=C(C#CC)C1CC1 + O = C#CCC(O)(C#CC)C1CC1	-25
C#CC=C(c1ccc(F)cc1)C1CC1 + Br = C#CC(Br)C(c1ccc(F)cc1)C1CC1	-37
C#CC=C(c1ccc(F)cc1)C1CC1 + Cl = C#CC(Cl)C(c1ccc(F)cc1)C1CC1	-26
C#CCC(=CCC(C)=O)C1CC1 + Br = C#CCC(C(Br)CC(C)=O)C1CC1	-78
C#CCC(=CCC(C)=O)C1CC1 + O = C#CCC(=CCC(C)(O)O)C1CC1	-28
C#CCC(=CSC)C1CC1 + [H][H] = C#CCC(CSC)C1CC1	-118
C#CCC(=CSC)C1CC1 + C = C#C + CCC(=CSC)C1CC1	27
C#CCC=C(C#CC)C1CC1 + O = C#CCCC(O)(C#CC)C1CC1	-33
C#CCC=C(C#CC)C1CC1 + C = C#CCC=CC1CC1 + CC#CC	29
C#CCC=C(C(N)=O)C1CC1 + BrBr = C#CCC(Br)C(Br)(C(N)=O)C1CC1	-105
C#CCC=C(C(N)=O)C1CC1 + [H][H] = C#CCC=C(C(N)=O)C(C)C	-154
C=C(B(O)O)C1CC1 + ClCl = C=C(B(O)O)C1CC1Cl + Cl	-121
C=C(B(O)O)C1CC1 + C = C=CB(O)O + CC1CC1	25
C=C(Br)C1CC1 + O = CC(O)(Br)C1CC1	-69
C=C(Br)C1CC1 + Br = CC(Br)(Br)C1CC1	-68
C=C(C#N)C1CC1 + O = C=C(C(N)=O)C1CC1	-76
C=C(C#N)C1CC1 + O = CC(O)(C#N)C1CC1	-46
C=C(C(C)=O)C1CC1 + [H][H] = C=C(CCC)C(C)=O	-154
C=C(C(C)=O)C1CC1 + Cl = CC(=O)C(CCl)C1CC1	-53